# Bond dissociation enthalpy by substituent (computed, gas phase, 298.15 K, from a machine-learned potential, ±0.02 eV)

{"substituent": "methyl", "molecule": "CCOc1cccc(N)c1", "product": "CCOc1cc[c]c(N)c1 + [H]", "bond_dissociation_enthalpy_ev": 4.951}
{"substituent": "trifluoromethyl", "molecule": "Nc1cccc(OCC(F)(F)F)c1", "product": "Nc1[c]ccc(OCC(F)(F)F)c1 + [H]", "bond_dissociation_enthalpy_ev": 4.957}
{"substituent": "vinyl", "molecule": "C=CCOc1cccc(N)c1", "product": "C=CCOc1cc[c]c(N)c1 + [H]", "bond_dissociation_enthalpy_ev": 4.951}
{"substituent": "methoxy", "molecule": "COCOc1cccc(N)c1", "product": "COCOc1cc[c]c(N)c1 + [H]", "bond_dissociation_enthalpy_ev": 4.948}
{"substituent": "acetoxy", "molecule": "CC(=O)OCOc1cccc(N)c1", "product": "CC(=O)OCOc1cc[c]c(N)c1 + [H]", "bond_dissociation_enthalpy_ev": 4.951}
{"substituent": "acetyl", "molecule": "CC(=O)COc1cccc(N)c1", "product": "CC(=O)COc1cc[c]c(N)c1 + [H]", "bond_dissociation_enthalpy_ev": 4.956}
{"substituent": "methoxycarbonyl", "molecule": "COC(=O)COc1cccc(N)c1", "product": "COC(=O)COc1cc[c]c(N)c1 + [H]", "bond_dissociation_enthalpy_ev": 4.954}
{"substituent": "benzyl", "molecule": "Nc1cccc(OCCc2ccccc2)c1", "product": "Nc1[c]ccc(OCCc2ccccc2)c1 + [H]", "bond_dissociation_enthalpy_ev": 4.950}